Isomers of C12H15ClN2O3S, computed (gas phase, 298.15 K, ±0.3 kcal/mol)

isomer                                          relative enthalpy (kcal/mol)
O[C@@H](c1cnnc2c1OC[C@H](S)C2)[C@@]1(Cl)CCCO1   0.0
O[C@@H](c1cnnc2c1OC[C@@H](S)C2)[C@@]1(Cl)CCCO1  0.1
O[C@@H](c1cnnc2c1OC[C@H](S)C2)[C@]1(Cl)CCCO1    0.3
O[C@@H](c1cnnc2c1OC[C@@H](S)C2)[C@]1(Cl)CCCO1   0.3